Calculated conformers of C[C@H]1CCC(=O)[C@H](C(F)(F)F)C1 (gas phase, atoms numbered as in the SMILES, hydrogens last, machine-learned potential, ±0.1 kcal/mol)

conformer,shape,ΔE (kcal/mol)
1,C5-C7-C8-F9 -63°,0.00
2,C5-C7-C8-F9 178°,0.93
3,C5-C7-C8-F9 62°,3.51
4,C5-C7-C8-F9 65°,4.15